Enthalpies of isomers of C5H8BNO5 (computed, isolated molecules, 298.15 K, ±2 kJ/mol):

{"isomer": "NC(=O)COC(=O)/C=C\\B(O)O", "delta_h_relative_to_the_lowest_isomer_listed_kj_per_mol": 85}
{"isomer": "O=C1[C@H](B(O)O)CC[C@H]1[N+](=O)[O-]", "delta_h_relative_to_the_lowest_isomer_listed_kj_per_mol": 361}
{"isomer": "C=CO[C@H](/C=C\\B(O)O)[N+](=O)[O-]", "delta_h_relative_to_the_lowest_isomer_listed_kj_per_mol": 515}
{"isomer": "NC(=O)[C@H]1C(=O)OC[C@@H]1B(O)O", "delta_h_relative_to_the_lowest_isomer_listed_kj_per_mol": 0}